Calculated reaction enthalpies from bond strengths (gas phase, 298.15 K, bond dissociation enthalpies in kJ/mol, ±2 kJ/mol)

CC1CCN(CCO)C1 + hydrogen ([H][H]) -> CC1CCNC1 + ethanol (CCO); broken N-C in CC1CCN(CCO)C1 336.2, H-H in hydrogen ([H][H]) 435.4; formed N-H in CC1CCNC1 381.0, C-H in ethanol (CCO) 426.3; ΔH 771.6 - 807.3 = -35.7 kJ/mol

Sc1cnc(Cl)nc1 + hydrogen fluoride (F) -> Fc1cnc(Cl)nc1 + hydrogen sulfide (S); broken C-S in Sc1cnc(Cl)nc1 371.7, F-H in hydrogen fluoride (F) 570.3; formed C-F in Fc1cnc(Cl)nc1 522.7, S-H in hydrogen sulfide (S) 380.5; ΔH 942.0 - 903.2 = 38.8 kJ/mol